## Computed effects of one substituent (isolated molecules, 298.15 K, from a machine-learned potential, ±0.03 eV)

### Addition of hydrogen cyanide to the carbonyl group with C#N

{"substituent": "vinyl", "molecule": "C=CC(O)CC(=O)C[Si](C)(C)C", "product": "C=CC(O)CC(O)(C#N)C[Si](C)(C)C", "reaction_enthalpy_ev": -0.307}
{"substituent": "hydroxymethyl", "molecule": "C[Si](C)(C)CC(=O)CC(O)CO", "product": "C[Si](C)(C)CC(O)(C#N)CC(O)CO", "reaction_enthalpy_ev": -0.318}
{"substituent": "H", "molecule": "C[Si](C)(C)CC(=O)CCO", "product": "C[Si](C)(C)CC(O)(C#N)CCO", "reaction_enthalpy_ev": -0.363}
{"substituent": "chloromethyl", "molecule": "C[Si](C)(C)CC(=O)CC(O)CCl", "product": "C[Si](C)(C)CC(O)(C#N)CC(O)CCl", "reaction_enthalpy_ev": -0.214}
{"substituent": "benzyl", "molecule": "C[Si](C)(C)CC(=O)CC(O)Cc1ccccc1", "product": "C[Si](C)(C)CC(O)(C#N)CC(O)Cc1ccccc1", "reaction_enthalpy_ev": -0.270}
{"substituent": "trifluoromethyl", "molecule": "C[Si](C)(C)CC(=O)CC(O)C(F)(F)F", "product": "C[Si](C)(C)CC(O)(C#N)CC(O)C(F)(F)F", "reaction_enthalpy_ev": -0.295}

### Bond dissociation enthalpy

{"substituent": "dimethylamino", "molecule": "CN(C)c1ccc(C#N)[nH]1", "product": "CN(C)c1[c]cc(C#N)[nH]1 + [H]", "bond_dissociation_enthalpy_ev": 5.210}
{"substituent": "methoxycarbonyl", "molecule": "COC(=O)c1ccc(C#N)[nH]1", "product": "COC(=O)c1[c]cc(C#N)[nH]1 + [H]", "bond_dissociation_enthalpy_ev": 5.243}
{"substituent": "hydroxy", "molecule": "N#Cc1ccc(O)[nH]1", "product": "N#Cc1c[c]c(O)[nH]1 + [H]", "bond_dissociation_enthalpy_ev": 5.243}
{"substituent": "aminomethyl", "molecule": "N#Cc1ccc(CN)[nH]1", "product": "N#Cc1c[c]c(CN)[nH]1 + [H]", "bond_dissociation_enthalpy_ev": 5.201}
{"substituent": "4-nitrophenyl", "molecule": "N#Cc1ccc(-c2ccc([N+](=O)[O-])cc2)[nH]1", "product": "N#Cc1c[c]c(-c2ccc([N+](=O)[O-])cc2)[nH]1 + [H]", "bond_dissociation_enthalpy_ev": 5.198}
{"substituent": "methoxy", "molecule": "COc1ccc(C#N)[nH]1", "product": "COc1[c]cc(C#N)[nH]1 + [H]", "bond_dissociation_enthalpy_ev": 5.236}
{"substituent": "amino", "molecule": "N#Cc1ccc(N)[nH]1", "product": "N#Cc1c[c]c(N)[nH]1 + [H]", "bond_dissociation_enthalpy_ev": 5.220}
{"substituent": "nitro", "molecule": "N#Cc1ccc([N+](=O)[O-])[nH]1", "product": "N#Cc1c[c]c([N+](=O)[O-])[nH]1 + [H]", "bond_dissociation_enthalpy_ev": 5.308}
{"substituent": "cyclopropyl", "molecule": "N#Cc1ccc(C2CC2)[nH]1", "product": "N#Cc1c[c]c(C2CC2)[nH]1 + [H]", "bond_dissociation_enthalpy_ev": 5.201}
{"substituent": "tert-butyl", "molecule": "CC(C)(C)c1ccc(C#N)[nH]1", "product": "CC(C)(C)c1[c]cc(C#N)[nH]1 + [H]", "bond_dissociation_enthalpy_ev": 5.186}
{"substituent": "benzyl", "molecule": "N#Cc1ccc(Cc2ccccc2)[nH]1", "product": "N#Cc1c[c]c(Cc2ccccc2)[nH]1 + [H]", "bond_dissociation_enthalpy_ev": 5.203}
{"substituent": "H", "molecule": "N#Cc1ccc[nH]1", "product": "N#Cc1c[c]c[nH]1 + [H]", "bond_dissociation_enthalpy_ev": 5.210}
{"substituent": "fluoro", "molecule": "N#Cc1ccc(F)[nH]1", "product": "N#Cc1c[c]c(F)[nH]1 + [H]", "bond_dissociation_enthalpy_ev": 5.290}

{"substituent": "carboxy", "molecule": "O=Cc1ccc2ccc(C(=O)O)cc2n1", "product": "O=Cc1ccc2c[c]c(C(=O)O)cc2n1 + [H]", "bond_dissociation_enthalpy_ev": 4.976}
{"substituent": "acetyl", "molecule": "CC(=O)c1ccc2ccc(C=O)nc2c1", "product": "CC(=O)c1[c]cc2ccc(C=O)nc2c1 + [H]", "bond_dissociation_enthalpy_ev": 4.924}
{"substituent": "fluoro", "molecule": "O=Cc1ccc2ccc(F)cc2n1", "product": "O=Cc1ccc2c[c]c(F)cc2n1 + [H]", "bond_dissociation_enthalpy_ev": 5.009}
{"substituent": "bromo", "molecule": "O=Cc1ccc2ccc(Br)cc2n1", "product": "O=Cc1ccc2c[c]c(Br)cc2n1 + [H]", "bond_dissociation_enthalpy_ev": 4.963}
{"substituent": "H", "molecule": "O=Cc1ccc2ccccc2n1", "product": "O=Cc1ccc2c[c]ccc2n1 + [H]", "bond_dissociation_enthalpy_ev": 4.905}
{"substituent": "carbamoyl", "molecule": "NC(=O)c1ccc2ccc(C=O)nc2c1", "product": "NC(=O)c1[c]cc2ccc(C=O)nc2c1 + [H]", "bond_dissociation_enthalpy_ev": 4.872}
{"substituent": "dimethylamino", "molecule": "CN(C)c1ccc2ccc(C=O)nc2c1", "product": "CN(C)c1[c]cc2ccc(C=O)nc2c1 + [H]", "bond_dissociation_enthalpy_ev": 4.813}
{"substituent": "ethyl", "molecule": "CCc1ccc2ccc(C=O)nc2c1", "product": "CCc1[c]cc2ccc(C=O)nc2c1 + [H]", "bond_dissociation_enthalpy_ev": 4.890}
{"substituent": "acetamido", "molecule": "CC(=O)Nc1ccc2ccc(C=O)nc2c1", "product": "CC(=O)Nc1[c]cc2ccc(C=O)nc2c1 + [H]", "bond_dissociation_enthalpy_ev": 4.912}
{"substituent": "methylthio", "molecule": "CSc1ccc2ccc(C=O)nc2c1", "product": "CSc1[c]cc2ccc(C=O)nc2c1 + [H]", "bond_dissociation_enthalpy_ev": 4.929}
{"substituent": "cyclopropyl", "molecule": "O=Cc1ccc2ccc(C3CC3)cc2n1", "product": "O=Cc1ccc2c[c]c(C3CC3)cc2n1 + [H]", "bond_dissociation_enthalpy_ev": 4.869}
{"substituent": "hydroxymethyl", "molecule": "O=Cc1ccc2ccc(CO)cc2n1", "product": "O=Cc1ccc2c[c]c(CO)cc2n1 + [H]", "bond_dissociation_enthalpy_ev": 4.926}
{"substituent": "tert-butyl", "molecule": "CC(C)(C)c1ccc2ccc(C=O)nc2c1", "product": "CC(C)(C)c1[c]cc2ccc(C=O)nc2c1 + [H]", "bond_dissociation_enthalpy_ev": 4.839}
{"substituent": "nitro", "molecule": "O=Cc1ccc2ccc([N+](=O)[O-])cc2n1", "product": "O=Cc1ccc2c[c]c([N+](=O)[O-])cc2n1 + [H]", "bond_dissociation_enthalpy_ev": 5.027}
{"substituent": "formyl", "molecule": "O=Cc1ccc2ccc(C=O)nc2c1", "product": "O=Cc1[c]cc2ccc(C=O)nc2c1 + [H]", "bond_dissociation_enthalpy_ev": 4.989}
{"substituent": "chloro", "molecule": "O=Cc1ccc2ccc(Cl)cc2n1", "product": "O=Cc1ccc2c[c]c(Cl)cc2n1 + [H]", "bond_dissociation_enthalpy_ev": 4.981}
{"substituent": "methylsulfonyl", "molecule": "CS(=O)(=O)c1ccc2ccc(C=O)nc2c1", "product": "CS(=O)(=O)c1[c]cc2ccc(C=O)nc2c1 + [H]", "bond_dissociation_enthalpy_ev": 4.978}
{"substituent": "methoxycarbonyl", "molecule": "COC(=O)c1ccc2ccc(C=O)nc2c1", "product": "COC(=O)c1[c]cc2ccc(C=O)nc2c1 + [H]", "bond_dissociation_enthalpy_ev": 4.968}
{"substituent": "methyl", "molecule": "Cc1ccc2ccc(C=O)nc2c1", "product": "Cc1[c]cc2ccc(C=O)nc2c1 + [H]", "bond_dissociation_enthalpy_ev": 4.894}
{"substituent": "trifluoromethyl", "molecule": "O=Cc1ccc2ccc(C(F)(F)F)cc2n1", "product": "O=Cc1ccc2c[c]c(C(F)(F)F)cc2n1 + [H]", "bond_dissociation_enthalpy_ev": 4.969}
{"substituent": "aminomethyl", "molecule": "NCc1ccc2ccc(C=O)nc2c1", "product": "NCc1[c]cc2ccc(C=O)nc2c1 + [H]", "bond_dissociation_enthalpy_ev": 4.910}
{"substituent": "isopropyl", "molecule": "CC(C)c1ccc2ccc(C=O)nc2c1", "product": "CC(C)c1[c]cc2ccc(C=O)nc2c1 + [H]", "bond_dissociation_enthalpy_ev": 4.868}
{"substituent": "vinyl", "molecule": "C=Cc1ccc2ccc(C=O)nc2c1", "product": "C=Cc1[c]cc2ccc(C=O)nc2c1 + [H]", "bond_dissociation_enthalpy_ev": 4.874}
{"substituent": "mercapto", "molecule": "O=Cc1ccc2ccc(S)cc2n1", "product": "O=Cc1ccc2c[c]c(S)cc2n1 + [H]", "bond_dissociation_enthalpy_ev": 4.917}
{"substituent": "amino", "molecule": "Nc1ccc2ccc(C=O)nc2c1", "product": "Nc1[c]cc2ccc(C=O)nc2c1 + [H]", "bond_dissociation_enthalpy_ev": 4.916}
{"substituent": "hydroxy", "molecule": "O=Cc1ccc2ccc(O)cc2n1", "product": "O=Cc1ccc2c[c]c(O)cc2n1 + [H]", "bond_dissociation_enthalpy_ev": 4.961}
{"substituent": "phenyl", "molecule": "O=Cc1ccc2ccc(-c3ccccc3)cc2n1", "product": "O=Cc1ccc2c[c]c(-c3ccccc3)cc2n1 + [H]", "bond_dissociation_enthalpy_ev": 4.888}
{"substituent": "cyano", "molecule": "N#Cc1ccc2ccc(C=O)nc2c1", "product": "N#Cc1[c]cc2ccc(C=O)nc2c1 + [H]", "bond_dissociation_enthalpy_ev": 4.988}
{"substituent": "acetoxy", "molecule": "CC(=O)Oc1ccc2ccc(C=O)nc2c1", "product": "CC(=O)Oc1[c]cc2ccc(C=O)nc2c1 + [H]", "bond_dissociation_enthalpy_ev": 4.950}
{"substituent": "ethynyl", "molecule": "C#Cc1ccc2ccc(C=O)nc2c1", "product": "C#Cc1[c]cc2ccc(C=O)nc2c1 + [H]", "bond_dissociation_enthalpy_ev": 4.960}
{"substituent": "methoxy", "molecule": "COc1ccc2ccc(C=O)nc2c1", "product": "COc1[c]cc2ccc(C=O)nc2c1 + [H]", "bond_dissociation_enthalpy_ev": 4.973}